## Calculated conformers (gas phase, atoms numbered as in the SMILES, hydrogens last, ±0.004 eV)

### CO[C@H](C)S[C@@H]1[C@H](SC)CCC[C@H]1/C=N/c1cnc(C)c(Cl)c1

conformer: shape, ΔE (eV)
- 1: C1-O2-C3-C4 -163°; O2-C3-S5-C6 -163°; C3-S5-C6-C7 -121°; C6-C7-S8-C9 107°; C12-C13-C14-N15 60°; S5 on C6 equatorial; S8 on C7 axial; C14 on C13 equatorial, 0.000
- 2: C1-O2-C3-C4 53°; O2-C3-S5-C6 -59°; C3-S5-C6-C7 -136°; C6-C7-S8-C9 153°; C12-C13-C14-N15 -3°; S5 on C6 axial; S8 on C7 equatorial; C14 on C13 axial, 0.016
- 3: C1-O2-C3-C4 -79°; O2-C3-S5-C6 -59°; C3-S5-C6-C7 -133°; C6-C7-S8-C9 153°; C12-C13-C14-N15 -3°; S5 on C6 axial; S8 on C7 equatorial; C14 on C13 axial, 0.063
- 4: C1-O2-C3-C4 -82°; O2-C3-S5-C6 -60°; C3-S5-C6-C7 -123°; C6-C7-S8-C9 151°; C12-C13-C14-N15 -5°; S5 on C6 axial; S8 on C7 equatorial; C14 on C13 axial, 0.072
- 5: C1-O2-C3-C4 -85°; O2-C3-S5-C6 -61°; C3-S5-C6-C7 -131°; C6-C7-S8-C9 -95°; C12-C13-C14-N15 134°; S5 on C6 axial; S8 on C7 equatorial; C14 on C13 axial, 0.083

### CO[C@H](C)c1cnsn1

- 1: C1-O2-C3-C4 -168°; O2-C3-C5-C6 42°, 0.000
- 2: C1-O2-C3-C4 -72°; O2-C3-C5-C6 -5°, 0.041
- 3: C1-O2-C3-C4 -175°; O2-C3-C5-C6 -118°, 0.075
- 4: C1-O2-C3-C4 69°; O2-C3-C5-C6 92°, 0.180

### CO[C@H](C)c1nncc(O)c1CCO

- 1: C1-O2-C3-C4 -162°; O2-C3-C5-N6 -137°; C8-C9-O10-H23 155°; C9-C11-C12-C13 77°; C11-C12-C13-O14 -73°; hydrogen bond O10-H···O14 1.77 Å, 0.000
- 2: C1-O2-C3-C4 -77°; O2-C3-C5-N6 -139°; C8-C9-O10-H23 153°; C9-C11-C12-C13 79°; C11-C12-C13-O14 -71°; hydrogen bond O10-H···O14 1.78 Å, 0.047
- 3: C1-O2-C3-C4 -170°; O2-C3-C5-N6 -128°; C8-C9-O10-H23 -157°; C9-C11-C12-C13 -69°; C11-C12-C13-O14 76°; hydrogen bond O10-H···O14 1.74 Å, 0.071
- 4: C1-O2-C3-C4 -81°; O2-C3-C5-N6 -128°; C8-C9-O10-H23 -158°; C9-C11-C12-C13 -67°; C11-C12-C13-O14 77°; hydrogen bond O10-H···O14 1.74 Å, 0.160
- 5: C1-O2-C3-C4 -73°; O2-C3-C5-N6 110°; C8-C9-O10-H23 0°; C9-C11-C12-C13 -75°; C11-C12-C13-O14 -75°; hydrogen bond O14-H···O2 1.88 Å, 0.197

### CO[C@H](C)c1nnco1

- 1: C1-O2-C3-C4 -170°; O2-C3-C5-N6 -116°, 0.000
- 2: C1-O2-C3-C4 58°; O2-C3-C5-N6 115°, 0.074
- 3: C1-O2-C3-C4 -173°; O2-C3-C5-N6 86°, 0.075
- 4: C1-O2-C3-C4 -78°; O2-C3-C5-N6 120°, 0.085
- 5: C1-O2-C3-C4 55°; O2-C3-C5-N6 -103°, 0.147

### CO[C@H](C)c1nsnc1F

- 1: C1-O2-C3-C4 -168°; O2-C3-C5-N6 -123°, 0.000
- 2: C1-O2-C3-C4 -173°; O2-C3-C5-N6 48°, 0.040
- 3: C1-O2-C3-C4 -80°; O2-C3-C5-N6 114°, 0.055
- 4: C1-O2-C3-C4 57°; O2-C3-C5-N6 105°, 0.071
- 5: C1-O2-C3-C4 63°; O2-C3-C5-N6 -95°, 0.144

### CO[C@H](C)c1snnc1CO

- 1: C1-O2-C3-C4 -166°; O2-C3-C5-S6 38°; N8-C9-C10-O11 107°; C9-C10-O11-H21 -65°, 0.000
- 2: C1-O2-C3-C4 -169°; O2-C3-C5-S6 49°; N8-C9-C10-O11 -106°; C9-C10-O11-H21 64°, 0.011
- 3: C1-O2-C3-C4 -68°; O2-C3-C5-S6 18°; N8-C9-C10-O11 88°; C9-C10-O11-H21 -61°, 0.039
- 4: C1-O2-C3-C4 -167°; O2-C3-C5-S6 39°; N8-C9-C10-O11 124°; C9-C10-O11-H21 -176°, 0.039
- 5: C1-O2-C3-C4 -78°; O2-C3-C5-S6 -148°; N8-C9-C10-O11 -142°; C9-C10-O11-H21 -70°; hydrogen bond O11-H···O2 1.92 Å, 0.051